## Vibrations, calculated (gas phase, harmonic)

### NS(=O)(=O)[C@@H]1C[C@@](Cl)(CCc2ccccc2)C[C@H]1OC(F)(F)F, C14H17ClF3NO3S

Vibrational wavenumbers, cm⁻¹: 19, 21, 24, 40, 44, 53, 61, 70, 93, 120, 150, 164, 185, 196, 220, 246, 257, 278, 306, 341, 371, 386, 397, 410, 410, 436, 439, 476, 506, 530, 530, 541, 563, 602, 616, 629, 633, 670, 680, 685, 713, 762, 771, 780, 834, 859, 880, 894, 911, 928, 940, 955, 987, 1004, 1005, 1019, 1025, 1049, 1052, 1074, 1083, 1090, 1106, 1123, 1142, 1162, 1173, 1180, 1188, 1193, 1198, 1221, 1235, 1240, 1258, 1293, 1294, 1302, 1312, 1326, 1330, 1340, 1352, 1365, 1373, 1397, 1412, 1436, 1476, 1482, 1488, 1495, 1504, 1533, 1589, 1633, 1654, 3022, 3038, 3045, 3074, 3077, 3094, 3102, 3104, 3137, 3142, 3166, 3168, 3187, 3196, 3208, 3547, 3666
Zero-point energy: 8.356 eV
Entropy at 298.15 K (vibrations below 60 cm^-1 counted as 60): 658.3 J/(mol K)
Rotational constants (GHz): 0.378, 0.103, 0.091

### NS(=O)(=O)[C@@H]1C[C@](Cl)(CCc2ccccc2)C[C@@H]1OC(F)(F)F, C14H17ClF3NO3S

Vibrational wavenumbers, cm⁻¹: 15, 21, 28, 43, 47, 56, 69, 87, 97, 145, 149, 170, 178, 210, 235, 252, 274, 294, 312, 337, 359, 379, 410, 411, 414, 438, 456, 484, 511, 527, 538, 561, 592, 609, 624, 629, 648, 670, 681, 708, 713, 726, 767, 778, 834, 859, 875, 888, 916, 924, 929, 962, 988, 1003, 1005, 1011, 1019, 1041, 1045, 1050, 1094, 1096, 1108, 1129, 1146, 1169, 1172, 1181, 1186, 1198, 1203, 1222, 1236, 1240, 1265, 1284, 1298, 1312, 1314, 1322, 1330, 1341, 1360, 1366, 1372, 1399, 1402, 1440, 1477, 1480, 1489, 1494, 1505, 1534, 1582, 1633, 1654, 3027, 3045, 3065, 3068, 3078, 3102, 3104, 3121, 3143, 3147, 3166, 3167, 3186, 3195, 3207, 3536, 3655
Zero-point energy: 8.372 eV
Entropy at 298.15 K (vibrations below 60 cm^-1 counted as 60): 650.2 J/(mol K)
Rotational constants (GHz): 0.425, 0.103, 0.092